# Reaction energies, calculated (gas phase, 298.15 K, ±0.7 kcal/mol)

{"reaction": "CC(C)(C)c1cc(CN)cc(C(=O)O)c1 + CN (methylamine) ⇌ CNC(=O)c1cc(CN)cc(C(C)(C)C)c1 + O (water)", "reaction_enthalpy_kcal_per_mol": -6.1, "delta_g_kcal_per_mol": -5.4, "log10_k": 4.0}
{"reaction": "CC(C)(C)c1cc(CN)cc(C(=O)O)c1 + ClCl (chlorine) ⇌ CC(C)(CCl)c1cc(CN)cc(C(=O)O)c1 + Cl (hydrogen chloride)", "reaction_enthalpy_kcal_per_mol": -28.8, "delta_g_kcal_per_mol": -27.9, "log10_k": 20.5}
{"reaction": "CC(C)(C)c1cc(CN)cc(C(=O)O)c1 + CO (methanol) ⇌ COC(=O)c1cc(CN)cc(C(C)(C)C)c1 + O (water)", "reaction_enthalpy_kcal_per_mol": -5.1, "delta_g_kcal_per_mol": -3.8, "log10_k": 2.8}
{"reaction": "CC(C)(C)c1cc(CN)cc(C(=O)O)c1 + ClCl (chlorine) ⇌ CC(C)(C)c1cc(CN)cc(C(=O)O)c1Cl + Cl (hydrogen chloride)", "reaction_enthalpy_kcal_per_mol": -19.3, "delta_g_kcal_per_mol": -18.4, "log10_k": 13.5}
{"reaction": "CC(C)(C)c1cc(CN)cc(C(=O)O)c1 + ClCl (chlorine) ⇌ CC(C)(C)c1cc(C(=O)O)cc(C(N)Cl)c1 + Cl (hydrogen chloride)", "reaction_enthalpy_kcal_per_mol": -34.3, "delta_g_kcal_per_mol": -33.1, "log10_k": 24.2}
{"reaction": "CC(C)(C)c1cc(CN)cc(C(=O)O)c1 ⇌ CC(C)(C)c1cccc(CN)c1 + O=C=O (carbon dioxide)", "reaction_enthalpy_kcal_per_mol": -3.5, "delta_g_kcal_per_mol": -14.2, "log10_k": 10.4}
{"reaction": "CC(C)(C)c1cc(CN)cc(C(=O)O)c1 + C (methane) ⇌ CC (ethane) + CC(C)c1cc(CN)cc(C(=O)O)c1", "reaction_enthalpy_kcal_per_mol": 3.7, "delta_g_kcal_per_mol": 2.0, "log10_k": -1.5}
{"reaction": "CC(C)(C)c1cc(CN)cc(C(=O)O)c1 + O[N+](=O)[O-] (nitric acid) ⇌ CC(C)(C)c1cc(C(=O)O)cc(CN)c1[N+](=O)[O-] + O (water)", "reaction_enthalpy_kcal_per_mol": -23.3, "delta_g_kcal_per_mol": -21.0, "log10_k": 15.4}
{"reaction": "COC(=O)CC(N)CC(C)=O + CN (methylamine) ⇌ CN=C(C)CC(N)CC(=O)OC + O (water)", "reaction_enthalpy_kcal_per_mol": 0.6, "delta_g_kcal_per_mol": 1.5, "log10_k": -1.1}
{"reaction": "COC(=O)CC(N)CC(C)=O + CO (methanol) ⇌ COC(=O)CC(N)CC(C)(O)OC", "reaction_enthalpy_kcal_per_mol": -6.1, "delta_g_kcal_per_mol": 8.1, "log10_k": -5.9}
{"reaction": "COC(=O)CC(N)CC(C)=O + O (water) ⇌ COC(=O)CC(N)CC(C)(O)O", "reaction_enthalpy_kcal_per_mol": -6.1, "delta_g_kcal_per_mol": 6.3, "log10_k": -4.6}
{"reaction": "COC(=O)CC(N)CC(C)=O + O (water) ⇌ CC(=O)CC(N)CC(=O)O + CO (methanol)", "reaction_enthalpy_kcal_per_mol": 3.5, "delta_g_kcal_per_mol": 2.7, "log10_k": -2.0}
{"reaction": "COC(=O)CC(N)CC(C)=O + NO (hydroxylamine) ⇌ COC(=O)CC(N)CC(C)=NO + O (water)", "reaction_enthalpy_kcal_per_mol": -9.0, "delta_g_kcal_per_mol": -7.1, "log10_k": 5.2}
{"reaction": "COC(=O)CC(N)CC(C)=O + C (methane) ⇌ CC=O (acetaldehyde) + CCC(N)CC(=O)OC", "reaction_enthalpy_kcal_per_mol": 10.0, "delta_g_kcal_per_mol": 7.8, "log10_k": -5.8}
{"reaction": "COC(=O)CC(N)CC(C)=O + C#N (hydrogen cyanide) ⇌ COC(=O)CC(N)CC(C)(O)C#N", "reaction_enthalpy_kcal_per_mol": -14.4, "delta_g_kcal_per_mol": -2.1, "log10_k": 1.6}
{"reaction": "COC(=O)CC(N)CC(C)=O + [H][H] (hydrogen) ⇌ COC(=O)CC(N)CC(C)O", "reaction_enthalpy_kcal_per_mol": -15.6, "delta_g_kcal_per_mol": -5.9, "log10_k": 4.3}
{"reaction": "C=C(C)c1cccc(C(F)(F)F)c1 + C (methane) ⇌ C=Cc1cccc(C(F)(F)F)c1 + CC (ethane)", "reaction_enthalpy_kcal_per_mol": 5.1, "delta_g_kcal_per_mol": 3.8, "log10_k": -2.8}
{"reaction": "C=C(C)c1cccc(C(F)(F)F)c1 + ClCl (chlorine) ⇌ C=C(CCl)c1cccc(C(F)(F)F)c1 + Cl (hydrogen chloride)", "reaction_enthalpy_kcal_per_mol": -26.6, "delta_g_kcal_per_mol": -25.8, "log10_k": 18.9}
{"reaction": "C=C(C)c1cccc(C(F)(F)F)c1 + O (water) ⇌ CC(CO)c1cccc(C(F)(F)F)c1", "reaction_enthalpy_kcal_per_mol": -6.2, "delta_g_kcal_per_mol": 4.9, "log10_k": -3.6}
{"reaction": "C=C(C)c1cccc(C(F)(F)F)c1 + O (water) ⇌ CC(C)(O)c1cccc(C(F)(F)F)c1", "reaction_enthalpy_kcal_per_mol": -10.8, "delta_g_kcal_per_mol": 0.7, "log10_k": -0.5}
{"reaction": "C=C(C)c1cccc(C(F)(F)F)c1 + Cl (hydrogen chloride) ⇌ CC(CCl)c1cccc(C(F)(F)F)c1", "reaction_enthalpy_kcal_per_mol": -11.5, "delta_g_kcal_per_mol": -1.0, "log10_k": 0.7}
{"reaction": "C=C(C)c1cccc(C(F)(F)F)c1 + [H][H] (hydrogen) ⇌ CC(C)c1cccc(C(F)(F)F)c1", "reaction_enthalpy_kcal_per_mol": -27.3, "delta_g_kcal_per_mol": -18.8, "log10_k": 13.8}
{"reaction": "C=C(C)c1cccc(C(F)(F)F)c1 + Cl (hydrogen chloride) ⇌ CC(C)(Cl)c1cccc(C(F)(F)F)c1", "reaction_enthalpy_kcal_per_mol": -13.9, "delta_g_kcal_per_mol": -2.5, "log10_k": 1.8}
{"reaction": "C=C(C)c1cccc(C(F)(F)F)c1 + ClCl (chlorine) ⇌ C=C(C)c1cc(Cl)cc(C(F)(F)F)c1 + Cl (hydrogen chloride)", "reaction_enthalpy_kcal_per_mol": -28.6, "delta_g_kcal_per_mol": -28.1, "log10_k": 20.6}
{"reaction": "CC1CCCC(O)C1 + ClCl (chlorine) ⇌ CC1CCCC(O)(Cl)C1 + Cl (hydrogen chloride)", "reaction_enthalpy_kcal_per_mol": -36.4, "delta_g_kcal_per_mol": -35.4, "log10_k": 26.0}
{"reaction": "CC1CCCC(O)C1 ⇌ CC1CC=CCC1 + O (water)", "reaction_enthalpy_kcal_per_mol": 10.5, "delta_g_kcal_per_mol": -0.9, "log10_k": 0.7}
{"reaction": "CC1CCCC(O)C1 ⇌ CC1CCCC(=O)C1 + [H][H] (hydrogen)", "reaction_enthalpy_kcal_per_mol": 14.7, "delta_g_kcal_per_mol": 5.7, "log10_k": -4.1}
{"reaction": "CC1CCCC(O)C1 ⇌ CC1C=CCCC1 + O (water)", "reaction_enthalpy_kcal_per_mol": 11.1, "delta_g_kcal_per_mol": -0.4, "log10_k": 0.3}
{"reaction": "CC1CCCC(O)C1 + ClCl (chlorine) ⇌ CC1CC(O)CC(Cl)C1 + Cl (hydrogen chloride)", "reaction_enthalpy_kcal_per_mol": -31.9, "delta_g_kcal_per_mol": -31.3, "log10_k": 22.9}
{"reaction": "C[Si](C)(C)CC(=O)ON=CCO + C (methane) ⇌ CC[Si](C)(C)C + O=CON=CCO", "reaction_enthalpy_kcal_per_mol": 13.6, "delta_g_kcal_per_mol": 10.2, "log10_k": -7.5}
{"reaction": "C[Si](C)(C)CC(=O)ON=CCO + ClCl (chlorine) ⇌ C[Si](C)(C)C(Cl)C(=O)ON=CCO + Cl (hydrogen chloride)", "reaction_enthalpy_kcal_per_mol": -23.6, "delta_g_kcal_per_mol": -23.0, "log10_k": 16.9}
{"reaction": "C[Si](C)(C)CC(=O)ON=CCO + C (methane) ⇌ CC=NOC(=O)C[Si](C)(C)C + CO (methanol)", "reaction_enthalpy_kcal_per_mol": 4.6, "delta_g_kcal_per_mol": 2.2, "log10_k": -1.6}
{"reaction": "C[Si](C)(C)CC(=O)ON=CCO + [H][H] (hydrogen) ⇌ C[Si](C)(C)CC(=O)ONCCO", "reaction_enthalpy_kcal_per_mol": -21.6, "delta_g_kcal_per_mol": -12.3, "log10_k": 9.0}
{"reaction": "C[Si](C)(C)CC(=O)ON=CCO ⇌ C[Si](C)(C)CC(=O)ON=CC=O + [H][H] (hydrogen)", "reaction_enthalpy_kcal_per_mol": 18.8, "delta_g_kcal_per_mol": 10.0, "log10_k": -7.3}
{"reaction": "C[Si](C)(C)CC(=O)ON=CCO + ClCl (chlorine) ⇌ C[Si](C)(C)CC(=O)ON=CC(O)Cl + Cl (hydrogen chloride)", "reaction_enthalpy_kcal_per_mol": -31.9, "delta_g_kcal_per_mol": -30.8, "log10_k": 22.6}
{"reaction": "CC(=O)NC(C)(C)CCO + ClCl (chlorine) ⇌ CC(=O)NC(C)(CCl)CCO + Cl (hydrogen chloride)", "reaction_enthalpy_kcal_per_mol": -28.7, "delta_g_kcal_per_mol": -28.9, "log10_k": 21.2}
{"reaction": "CC(=O)NC(C)(C)CCO + ClCl (chlorine) ⇌ CC(=O)NC(C)(C)CC(O)Cl + Cl (hydrogen chloride)", "reaction_enthalpy_kcal_per_mol": -34.1, "delta_g_kcal_per_mol": -32.9, "log10_k": 24.1}
{"reaction": "CC(=O)NC(C)(C)CCO + C (methane) ⇌ CC(=O)NC(C)(C)C + CCO (ethanol)", "reaction_enthalpy_kcal_per_mol": 3.6, "delta_g_kcal_per_mol": 0.0, "log10_k": -0.0}
{"reaction": "CC(=O)NC(C)(C)CCO ⇌ C=CC(C)(C)NC(C)=O + O (water)", "reaction_enthalpy_kcal_per_mol": 11.2, "delta_g_kcal_per_mol": -1.1, "log10_k": 0.8}
{"reaction": "CC(=O)NC(C)(C)CCO + C (methane) ⇌ CC(=O)NC(C)C + CCCO (1-propanol)", "reaction_enthalpy_kcal_per_mol": 5.8, "delta_g_kcal_per_mol": 1.4, "log10_k": -1.0}
{"reaction": "CC(=O)NC(C)(C)CCO + O (water) ⇌ CC(=O)O (acetic acid) + CC(C)(N)CCO", "reaction_enthalpy_kcal_per_mol": 2.7, "delta_g_kcal_per_mol": 0.8, "log10_k": -0.6}
{"reaction": "CC(=O)NC(C)(C)CCO ⇌ CC(=O)NC(C)(C)CC=O + [H][H] (hydrogen)", "reaction_enthalpy_kcal_per_mol": 17.0, "delta_g_kcal_per_mol": 7.4, "log10_k": -5.4}
{"reaction": "O=C(CO)NCC1CC1 + ClCl (chlorine) ⇌ O=C(CO)NC(Cl)C1CC1 + Cl (hydrogen chloride)", "reaction_enthalpy_kcal_per_mol": -30.9, "delta_g_kcal_per_mol": -30.3, "log10_k": 22.2}
{"reaction": "O=C(CO)NCC1CC1 ⇌ O=CC(=O)NCC1CC1 + [H][H] (hydrogen)", "reaction_enthalpy_kcal_per_mol": 20.6, "delta_g_kcal_per_mol": 12.2, "log10_k": -8.9}
{"reaction": "O=C(CO)NCC1CC1 + O (water) ⇌ NCC1CC1 (aminomethylcyclopropane) + O=C(O)CO", "reaction_enthalpy_kcal_per_mol": 7.6, "delta_g_kcal_per_mol": 6.4, "log10_k": -4.7}
{"reaction": "O=C(CO)NCC1CC1 + C (methane) ⇌ CCO (ethanol) + O=CNCC1CC1", "reaction_enthalpy_kcal_per_mol": 9.6, "delta_g_kcal_per_mol": 7.5, "log10_k": -5.5}
{"reaction": "O=C(CO)NCC1CC1 + C (methane) ⇌ CC(=O)NCC1CC1 + CO (methanol)", "reaction_enthalpy_kcal_per_mol": 6.6, "delta_g_kcal_per_mol": 4.0, "log10_k": -2.9}
{"reaction": "O=C(CO)NCC1CC1 + [H][H] (hydrogen) ⇌ CCCCNC(=O)CO", "reaction_enthalpy_kcal_per_mol": -36.0, "delta_g_kcal_per_mol": -28.3, "log10_k": 20.8}
{"reaction": "O=C(CO)NCC1CC1 + [H][H] (hydrogen) ⇌ CC(C)CNC(=O)CO", "reaction_enthalpy_kcal_per_mol": -38.0, "delta_g_kcal_per_mol": -30.2, "log10_k": 22.2}
{"reaction": "O=C(CO)NCC1CC1 + ClCl (chlorine) ⇌ O=C(NCC1CC1)C(O)Cl + Cl (hydrogen chloride)", "reaction_enthalpy_kcal_per_mol": -32.5, "delta_g_kcal_per_mol": -31.4, "log10_k": 23.0}
{"reaction": "CB(C)CS + ClCl (chlorine) ⇌ CB(CS)CCl + Cl (hydrogen chloride)", "reaction_enthalpy_kcal_per_mol": -26.7, "delta_g_kcal_per_mol": -25.5, "log10_k": 18.7}
{"reaction": "CB(C)CS + ClCl (chlorine) ⇌ CB(C)C(S)Cl + Cl (hydrogen chloride)", "reaction_enthalpy_kcal_per_mol": -28.5, "delta_g_kcal_per_mol": -28.2, "log10_k": 20.7}
{"reaction": "O=C(CCc1ccccc1)OCCl + C (methane) ⇌ CCCc1ccccc1 + O=COCCl", "reaction_enthalpy_kcal_per_mol": 12.3, "delta_g_kcal_per_mol": 8.9, "log10_k": -6.5}
{"reaction": "O=C(CCc1ccccc1)OCCl + ClCl (chlorine) ⇌ O=C(CCc1ccc(Cl)cc1)OCCl + Cl (hydrogen chloride)", "reaction_enthalpy_kcal_per_mol": -27.7, "delta_g_kcal_per_mol": -27.4, "log10_k": 20.1}
{"reaction": "O=C(CCc1ccccc1)OCCl + ClCl (chlorine) ⇌ O=C(CCc1ccccc1Cl)OCCl + Cl (hydrogen chloride)", "reaction_enthalpy_kcal_per_mol": -28.4, "delta_g_kcal_per_mol": -27.8, "log10_k": 20.4}
{"reaction": "O=C(CCc1ccccc1)OCCl + C (methane) ⇌ CCC(=O)OCCl + Cc1ccccc1 (toluene)", "reaction_enthalpy_kcal_per_mol": 3.7, "delta_g_kcal_per_mol": -0.2, "log10_k": 0.2}
{"reaction": "O=C(CCc1ccccc1)OCCl + ClCl (chlorine) ⇌ O=C(CC(Cl)c1ccccc1)OCCl + Cl (hydrogen chloride)", "reaction_enthalpy_kcal_per_mol": -28.6, "delta_g_kcal_per_mol": -28.0, "log10_k": 20.5}
{"reaction": "O=C(CCc1ccccc1)OCCl + O (water) ⇌ O=C(O)CCc1ccccc1 + OCCl", "reaction_enthalpy_kcal_per_mol": 1.0, "delta_g_kcal_per_mol": -0.9, "log10_k": 0.6}
{"reaction": "O=C(CCc1ccccc1)OCCl + O[N+](=O)[O-] (nitric acid) ⇌ O=C(CCc1cccc([N+](=O)[O-])c1)OCCl + O (water)", "reaction_enthalpy_kcal_per_mol": -29.1, "delta_g_kcal_per_mol": -27.6, "log10_k": 20.3}
{"reaction": "O=C(CCc1ccccc1)OCCl + ClCl (chlorine) ⇌ O=C(OCCl)C(Cl)Cc1ccccc1 + Cl (hydrogen chloride)", "reaction_enthalpy_kcal_per_mol": -26.4, "delta_g_kcal_per_mol": -25.7, "log10_k": 18.8}
{"reaction": "O=C(O)NCc1cnc(O)nc1 + CO (methanol) ⇌ COC(=O)NCc1cnc(O)nc1 + O (water)", "reaction_enthalpy_kcal_per_mol": -4.4, "delta_g_kcal_per_mol": -3.1, "log10_k": 2.3}
{"reaction": "O=C(O)NCc1cnc(O)nc1 + CN (methylamine) ⇌ CNC(=O)NCc1cnc(O)nc1 + O (water)", "reaction_enthalpy_kcal_per_mol": -4.3, "delta_g_kcal_per_mol": -3.2, "log10_k": 2.4}
{"reaction": "O=C(O)NCc1cnc(O)nc1 + O[N+](=O)[O-] (nitric acid) ⇌ O=C(O)NCc1cnc(O)nc1[N+](=O)[O-] + O (water)", "reaction_enthalpy_kcal_per_mol": -27.4, "delta_g_kcal_per_mol": -25.5, "log10_k": 18.7}
{"reaction": "O=C(O)NCc1cnc(O)nc1 + O (water) ⇌ NCc1cnc(O)nc1 + O=C(O)O", "reaction_enthalpy_kcal_per_mol": 8.9, "delta_g_kcal_per_mol": 7.8, "log10_k": -5.7}
{"reaction": "O=C(O)NCc1cnc(O)nc1 + C (methane) ⇌ CNC(=O)O + Cc1cnc(O)nc1", "reaction_enthalpy_kcal_per_mol": 3.6, "delta_g_kcal_per_mol": -0.2, "log10_k": 0.1}
{"reaction": "O=C(O)NCc1cnc(O)nc1 + ClCl (chlorine) ⇌ O=C(O)NCc1cnc(O)nc1Cl + Cl (hydrogen chloride)", "reaction_enthalpy_kcal_per_mol": -32.1, "delta_g_kcal_per_mol": -31.2, "log10_k": 22.8}
{"reaction": "O=C(O)NCc1cnc(O)nc1 + ClCl (chlorine) ⇌ O=C(O)NC(Cl)c1cnc(O)nc1 + Cl (hydrogen chloride)", "reaction_enthalpy_kcal_per_mol": -28.4, "delta_g_kcal_per_mol": -27.6, "log10_k": 20.2}
{"reaction": "CC(=O)OCN(C=O)CCCl ⇌ C=CN(C=O)COC(C)=O + Cl (hydrogen chloride)", "reaction_enthalpy_kcal_per_mol": 11.8, "delta_g_kcal_per_mol": 0.9, "log10_k": -0.7}
{"reaction": "CC(=O)OCN(C=O)CCCl + C (methane) ⇌ CCN(C=O)COC(C)=O + CCl (chloromethane)", "reaction_enthalpy_kcal_per_mol": 3.9, "delta_g_kcal_per_mol": 2.0, "log10_k": -1.5}
{"reaction": "CC(=O)OCN(C=O)CCCl + O (water) ⇌ CC(=O)O (acetic acid) + O=CN(CO)CCCl", "reaction_enthalpy_kcal_per_mol": 1.9, "delta_g_kcal_per_mol": 0.2, "log10_k": -0.1}
{"reaction": "CC(=O)OCN(C=O)CCCl + ClCl (chlorine) ⇌ CC(=O)OCN(C=O)C(Cl)CCl + Cl (hydrogen chloride)", "reaction_enthalpy_kcal_per_mol": -27.7, "delta_g_kcal_per_mol": -27.0, "log10_k": 19.8}
{"reaction": "CC(=O)OCN(C=O)CCCl + O (water) ⇌ CC(=O)OCN(C=O)CCO + Cl (hydrogen chloride)", "reaction_enthalpy_kcal_per_mol": 5.4, "delta_g_kcal_per_mol": 5.7, "log10_k": -4.2}
{"reaction": "CC(=O)OCN(C=O)CCCl + O (water) ⇌ CC(=O)OCNCCCl + O=CO (formic acid)", "reaction_enthalpy_kcal_per_mol": 6.3, "delta_g_kcal_per_mol": 4.1, "log10_k": -3.0}
{"reaction": "CC(=O)OCN(C=O)CCCl + ClCl (chlorine) ⇌ O=CN(CCCl)COC(=O)CCl + Cl (hydrogen chloride)", "reaction_enthalpy_kcal_per_mol": -23.3, "delta_g_kcal_per_mol": -22.6, "log10_k": 16.6}
{"reaction": "CC(=O)OCN(C=O)CCCl + OO (hydrogen peroxide) ⇌ CC(=O)OCN(CCCl)C(=O)O + O (water)", "reaction_enthalpy_kcal_per_mol": -81.0, "delta_g_kcal_per_mol": -80.5, "log10_k": 59.0}